Tautomers (computed, isolated molecules, 298.15 K, ±1.7 kJ/mol)

tautomer A,tautomer B,ΔH (A to B) (kJ/mol),ΔG (A to B) (kJ/mol)
COC(O)=CN(C)C=O,COC(=O)CN(C)C=O,-88.1,-91.1